Calculated bonds broken and formed (isolated molecules, 298.15 K, bond dissociation enthalpies in kJ/mol, ±2 kJ/mol)

CN(C)C1CCN(Cl)C1 + hydrogen fluoride, F -> CN(C)C1CCN(F)C1 + hydrogen chloride, Cl
Broken: N-Cl in CN(C)C1CCN(Cl)C1 232.4, F-H in hydrogen fluoride, F 570.3
Formed: N-F in CN(C)C1CCN(F)C1 288.5, Cl-H in hydrogen chloride, Cl 431.1
ΔH = 802.7 - 719.6 = 83.1 kJ/mol